Proton affinities (calculated, gas phase, 298.15 K, ±0.4 kcal/mol):

**O=CC#CCF**

ion formed	atom	proton affinity (kcal/mol)
[OH+]=CC#CCF	O	184.1

**CSCC#CCBr**

ion formed	atom	proton affinity (kcal/mol)
C[SH+]CC#CCBr	S	199.4

**C=C(COC)C1CO1**

ion formed	atom	proton affinity (kcal/mol)
C=C(C[OH+]C)C1CO1	O	209.3
C=C(COC)C1C[OH+]1	O	209.3